Computed positions (nm), a relaxed molecule. Atoms in the order of the SMILES, hydrogens last

# CCC=C=CC=O

Angles: C1–C2–C3 114°, C2–C3–C4 125°, C3–C4–C5 177°, C4–C5–C6 120°, C5–C6–O7 124°

atom x y z
C1 0.1701 0.0826 0.0090
C2 0.1623 -0.0512 -0.0625
C3 0.0216 -0.1005 -0.0842
C4 -0.0859 -0.0353 -0.0492
C5 -0.1935 0.0285 -0.0085
C6 -0.2468 0.0044 0.1266
O7 -0.3444 0.0603 0.1709
H8 0.2738 0.1135 0.0212
H9 0.1179 0.1600 -0.0471
H10 0.1245 0.0767 0.1077
H11 0.2115 -0.0450 -0.1597
H12 0.2165 -0.1274 -0.0061
H13 0.0089 -0.1966 -0.1330
H14 -0.2458 0.0996 -0.0712
H15 -0.1907 -0.0696 0.1863